Calculated reaction thermochemistry (isolated molecules, 298.15 K, ±0.5 kcal/mol)

reaction	type	reaction enthalpy (kcal/mol)	Gibbs energy of reaction (kcal/mol)
CC(=O)OOCS + C (methane) ⇌ CC (ethane) + O=COOCS	exchange of groups with methane	10.6	10.2
CC(=O)OOCS + ClCl (chlorine) ⇌ O=C(CCl)OOCS + Cl (hydrogen chloride)	chlorination of a saturated carbon	-21.5	-20.5
CC(=O)OOCS + [H][H] (hydrogen) ⇌ CC(=O)O (acetic acid) + OCS	reduction of the peroxide with hydrogen	-75.3	-78.9
CC(=O)OOCS + ClCl (chlorine) ⇌ CC(=O)OOC(S)Cl + Cl (hydrogen chloride)	chlorination of a saturated carbon	-27.8	-27.2